## Reaction energies (computed, isolated molecules, 298.15 K, machine-learned potential, ±0.03 eV)

{"reaction": "OB(O)C1CCOC(Cl)N1 + Cl (hydrogen chloride) = OB(O)C1CCOCN1 + ClCl (chlorine)", "type": "reverse of the chlorination of a saturated carbon", "delta_h_ev": 1.342, "delta_g_ev": 1.335}
{"reaction": "OB(O)C1NCOCC1Cl + Cl (hydrogen chloride) = OB(O)C1CCOCN1 + ClCl (chlorine)", "type": "reverse of the chlorination of a saturated carbon", "delta_h_ev": 1.309, "delta_g_ev": 1.272}
{"reaction": "CC(=O)OC1C=CC(C(C)CBr)C=C1 = C=C(C)C1C=CC(OC(C)=O)C=C1 + Br (hydrogen bromide)", "type": "reverse of the addition of hydrogen bromide to the C=C bond", "delta_h_ev": 0.658, "delta_g_ev": 0.165}
{"reaction": "C=CC (propene) + CC(=O)OC1C=CC(C)C=C1 = C=C(C)C1C=CC(OC(C)=O)C=C1 + C (methane)", "type": "reverse of the exchange of groups with methane", "delta_h_ev": -0.248, "delta_g_ev": -0.152}
{"reaction": "C=C(C)C1C=CC(O)C=C1 + CC(=O)O (acetic acid) = C=C(C)C1C=CC(OC(C)=O)C=C1 + O (water)", "type": "reverse of the hydrolysis of the C(=O)-O bond", "delta_h_ev": -0.133, "delta_g_ev": -0.061}
{"reaction": "CC(=O)OC1C=CC(C(C)(C)O)C=C1 = C=C(C)C1C=CC(OC(C)=O)C=C1 + O (water)", "type": "reverse of the addition of water to the C=C bond", "delta_h_ev": 0.549, "delta_g_ev": 0.040}